Conformers, calculated (gas phase, atoms numbered as in the SMILES, hydrogens last, ±0.4 kJ/mol)

NC(=O)[C@H]1N[C@@](/C=C/c2ccnnc2)(NO)CCO1

| conformer | shape | energy above the lowest (kJ/mol) |
| --- | --- | --- |
| 1 | H20-N1-C2-O3 177°; N1-C2-C4-N5 -151°; N5-C6-C7-C8 -17°; C7-C8-C9-C10 163°; N5-C6-N15-O16 -67°; C2 on C4 axial; C7 on C6 equatorial; N15 on C6 axial; hydrogen bond O16-H···O3 1.87 Å | 0.00 |
| 2 | H20-N1-C2-O3 -172°; N1-C2-C4-N5 -133°; N5-C6-C7-C8 -126°; C7-C8-C9-C10 169°; N5-C6-N15-O16 -64°; C2 on C4 equatorial; C7 on C6 axial; N15 on C6 equatorial | 20.76 |
| 3 | H20-N1-C2-O3 -174°; N1-C2-C4-N5 -129°; N5-C6-C7-C8 15°; C7-C8-C9-C10 -16°; N5-C6-N15-O16 55°; C2 on C4 equatorial; C7 on C6 axial; N15 on C6 equatorial | 21.32 |
| 4 | H20-N1-C2-O3 -162°; N1-C2-C4-N5 -168°; N5-C6-C7-C8 -14°; C7-C8-C9-C10 -165°; N5-C6-N15-O16 169°; hydrogen bond N15-H···O19 2.28 Å | 23.80 |
| 5 | H20-N1-C2-O3 -171°; N1-C2-C4-N5 -135°; N5-C6-C7-C8 -133°; C7-C8-C9-C10 161°; N5-C6-N15-O16 168° | 27.85 |

NC(=O)[C@H]1N[C@@](/C=C\c2ccnnc2)(NO)CCO1

| conformer | shape | energy above the lowest (kJ/mol) |
| --- | --- | --- |
| 1 | H20-N1-C2-O3 -174°; N1-C2-C4-N5 -133°; N5-C6-C7-C8 -173°; C7-C8-C9-C10 -32°; N5-C6-N15-O16 50°; C2 on C4 equatorial; C7 on C6 axial; N15 on C6 equatorial; hydrogen bond O16-H···N5 2.08 Å | 0.00 |
| 2 | H20-N1-C2-O3 165°; N1-C2-C4-N5 -97°; N5-C6-C7-C8 -148°; C7-C8-C9-C10 112°; N5-C6-N15-O16 -176°; C2 on C4 equatorial; C7 on C6 axial; N15 on C6 equatorial | 8.31 |
| 3 | H20-N1-C2-O3 167°; N1-C2-C4-N5 121°; N5-C6-C7-C8 18°; C7-C8-C9-C10 52°; N5-C6-N15-O16 70°; C2 on C4 equatorial; C7 on C6 axial; N15 on C6 equatorial | 9.32 |
| 4 | H20-N1-C2-O3 -2°; N1-C2-C4-N5 -135°; N5-C6-C7-C8 -148°; C7-C8-C9-C10 -72°; N5-C6-N15-O16 -176°; C2 on C4 equatorial; C7 on C6 axial; N15 on C6 equatorial | 9.38 |
| 5 | H20-N1-C2-O3 -173°; N1-C2-C4-N5 -132°; N5-C6-C7-C8 -145°; C7-C8-C9-C10 -71°; N5-C6-N15-O16 -67°; C2 on C4 equatorial; C7 on C6 axial; N15 on C6 equatorial | 16.23 |

CC(=O)/N=C\C=C/N(C)C

| conformer | shape | energy above the lowest (kJ/mol) |
| --- | --- | --- |
| 1 | C1-C2-N4-C5 -104°; N4-C5-C6-C7 175°; C6-C7-N8-C9 1° | 0.00 |
| 2 | C1-C2-N4-C5 -106°; N4-C5-C6-C7 179°; C6-C7-N8-C9 0° | 0.58 |

CC(=O)/N=C\C=C\N(C)C

| conformer | shape | energy above the lowest (kJ/mol) |
| --- | --- | --- |
| 1 | C1-C2-N4-C5 123°; N4-C5-C6-C7 -177°; C6-C7-N8-C9 159° | 0.00 |
| 2 | C1-C2-N4-C5 -126°; N4-C5-C6-C7 177°; C6-C7-N8-C9 160° | 0.00 |
| 3 | C1-C2-N4-C5 -120°; N4-C5-C6-C7 177°; C6-C7-N8-C9 7° | 0.03 |
| 4 | C1-C2-N4-C5 117°; N4-C5-C6-C7 -177°; C6-C7-N8-C9 159° | 0.11 |

NC(=O)[C@H]1CC[C@H]1Br

| conformer | shape | energy above the lowest (kJ/mol) |
| --- | --- | --- |
| 1 | H9-N1-C2-O3 -15°; N1-C2-C4-C5 169° | 0.00 |
| 2 | H9-N1-C2-O3 -15°; N1-C2-C4-C5 -167° | 7.35 |
| 3 | H9-N1-C2-O3 165°; N1-C2-C4-C5 -23° | 15.05 |

NC(=O)[C@H]1CC[C@@H]1Br

| conformer | shape | energy above the lowest (kJ/mol) |
| --- | --- | --- |
| 1 | H9-N1-C2-O3 -170°; N1-C2-C4-C5 -173° | 0.00 |
| 2 | H9-N1-C2-O3 -174°; N1-C2-C4-C5 105° | 10.43 |